Bond dissociation enthalpies of CC(C#N)=CF (computed, gas phase, 298.15 K, ±0.018 eV):

| bond | radicals formed | bond dissociation enthalpy (eV) |
| --- | --- | --- |
| C-C | methyl radical ([CH3]) + N#C[C]=CF | 4.410 |
| C-C | C[C]=CF + [C]#N | 5.716 |
| C-F | [CH]=C(C)C#N + fluorine atom ([F]) | 5.428 |
| C-H | [CH2]C(C#N)=CF + hydrogen atom ([H]) | 3.967 |
| C-H | CC(=[C]F)C#N + hydrogen atom ([H]) | 4.983 |